Calculated forces (kJ/mol/Å, ±0.9) and positions (Å), distorted molecules. Atoms in the order of the SMILES, hydrogens last

## N=C(CO)Cc1ccco1

Energy above the relaxed shape: 1085.5 kJ/mol

N1: force (218.6, 378.5, -183.7); at (-0.869, -1.398, 0.950)
C2: force (589.1, -861.2, 130.0); at (-1.331, -0.075, 0.609)
C3: force (2017.3, -161.7, 2103.0); at (-2.604, 0.151, 1.181)
O4: force (-1.3, -623.1, 286.0); at (-2.990, -0.636, 2.157)
C5: force (-633.9, 632.7, 168.9); at (-0.493, 0.655, -0.345)
C6: force (-629.8, -693.8, -1034.0); at (0.815, 0.483, -0.671)
C7: force (624.3, 115.6, 251.1); at (1.158, -0.323, -1.764)
C8: force (-762.6, 386.1, 389.3); at (2.843, -0.383, -1.572)
C9: force (511.7, -83.5, 308.6); at (2.868, 0.410, -0.450)
O10: force (1026.1, 314.4, 673.3); at (1.650, 0.825, 0.057)
H11: force (-416.4, 105.9, 109.2); at (0.281, -1.604, 0.548)
H12: force (-2009.3, 751.9, -2005.6); at (-3.109, 0.354, 0.642)
H13: force (-83.9, -167.5, -188.2); at (-2.307, 1.224, 1.832)
H14: force (-180.8, 418.0, -146.2); at (-2.397, -1.588, 2.304)
H15: force (61.4, -218.4, 54.1); at (-0.694, 1.862, -0.216)
H16: force (-83.7, -57.2, -244.6); at (-1.127, 0.662, -1.162)
H17: force (-194.2, -57.2, -152.7); at (0.950, -0.725, -2.684)
H18: force (261.7, -164.1, -186.0); at (3.557, -0.851, -2.077)
H19: force (-314.3, -15.7, -332.3); at (3.837, 0.543, 0.497)

Bond to hydrogen, length, relaxed length, force on H away from its neighbour:
N1–H11 1.236 1.018 -440.8
C3–H12 0.766 1.095 2935.2
C3–H13 1.290 1.096 -253.7
O4–H14 1.131 0.969 -465.6
C5–H15 1.230 1.092 -218.6
C5–H16 1.034 1.090 244.2
C7–H17 1.025 1.076 198.8
C8–H18 0.992 1.075 360.5
C9–H19 1.361 1.072 -456.4

## CC(=O)C(=S)CC(F)(F)F

Energy above the relaxed shape: 42.1 kJ/mol

C1: force (3.0, 39.3, 12.0); at (0.543, -0.202, -2.312)
C2: force (8.8, 505.6, 65.2); at (0.657, 0.508, -1.000)
O3: force (-7.2, -603.1, -53.0); at (0.671, 1.835, -0.879)
C4: force (-1.6, 58.1, -22.4); at (0.782, -0.318, 0.268)
S5: force (-1.7, -1.6, -5.7); at (1.626, -1.697, 0.298)
C6: force (-1.0, 2.3, 1.6); at (0.143, 0.291, 1.486)
C7: force (-5.1, 3.0, -1.2); at (-1.334, -0.027, 1.535)
F8: force (1.1, -0.9, 2.2); at (-1.955, 0.333, 0.403)
F9: force (0.6, -2.5, -0.5); at (-1.556, -1.333, 1.705)
F10: force (1.9, -0.3, -0.6); at (-1.926, 0.616, 2.542)
H11: force (-0.4, -1.6, -1.3); at (0.507, 0.530, -3.112)
H12: force (-1.4, 1.6, 3.0); at (-0.366, -0.805, -2.314)
H13: force (1.9, 2.3, 3.4); at (1.379, -0.885, -2.448)
H14: force (0.8, -0.3, -2.1); at (0.239, 1.375, 1.442)
H15: force (0.4, -1.9, -0.6); at (0.593, -0.097, 2.395)

Bond to hydrogen, length, relaxed length, force on H away from its neighbour:
C1–H11 1.085 1.085 -0.1
C1–H12 1.091 1.091 0.3
C1–H13 1.088 1.088 -0.4
C6–H14 1.089 1.089 -0.1
C6–H15 1.086 1.086 0.3

## C[S@@](=O)[C@@H]1O[C@H]1OC(F)(F)F

Energy above the relaxed shape: 35.5 kJ/mol

C1: force (2.8, 1.8, -1.9); at (-2.965, 0.193, 0.286)
S2: force (16.9, -11.9, 11.0); at (-1.605, 0.298, 1.452)
O3: force (-5.1, 5.1, 0.1); at (-1.281, -1.083, 1.869)
C4: force (-133.5, 159.2, 6.3); at (-0.384, 0.752, 0.199)
O5: force (-73.0, 32.2, -128.0); at (-0.220, -0.156, -0.894)
C6: force (174.8, -516.8, 317.9); at (0.782, 0.009, 0.018)
O7: force (90.3, 132.4, -74.9); at (1.965, 0.567, -0.310)
C8: force (-0.1, -25.4, 2.4); at (2.940, -0.254, -0.770)
F9: force (-4.0, 11.2, -4.0); at (3.350, -1.110, 0.166)
F10: force (-2.7, 5.2, 2.0); at (2.537, -0.975, -1.811)
F11: force (-6.9, -0.9, 5.4); at (3.959, 0.496, -1.133)
H12: force (-0.6, -0.5, -1.6); at (-2.701, -0.536, -0.475)
H13: force (3.0, 0.5, 0.6); at (-3.834, -0.133, 0.852)
H14: force (-0.2, -0.3, -0.5); at (-3.144, 1.176, -0.146)
H15: force (-29.1, 3.1, -8.2); at (-0.335, 1.808, -0.049)
H16: force (-32.5, 204.9, -126.6); at (0.926, -0.963, 0.689)

Bond to hydrogen, length, relaxed length, force on H away from its neighbour:
C1–H12 1.086 1.086 1.3
C1–H13 1.087 1.087 -2.2
C1–H14 1.089 1.089 0.0
C4–H15 1.086 1.086 3.6
C6–H16 1.190 1.082 -242.7

## C=CO[C@@H](/C=C/C(F)(F)F)Cc1ccccc1

Energy above the relaxed shape: 34.3 kJ/mol

C1: force (-1.8, -4.8, -4.1); at (-2.986, 0.094, -2.228)
C2: force (1.3, 6.0, 9.8); at (-3.000, 1.106, -1.362)
O3: force (-53.2, 13.5, 21.4); at (-2.109, 1.375, -0.370)
C4: force (-98.2, 52.9, 27.1); at (-1.109, 0.404, -0.112)
C5: force (325.3, -509.4, 155.5); at (-0.029, 0.571, -1.074)
C6: force (-32.3, 264.9, -177.0); at (0.209, 1.481, -1.938)
C7: force (7.1, -14.3, 4.1); at (1.387, 1.560, -2.845)
F8: force (-1.5, 1.9, 1.4); at (2.221, 0.526, -2.713)
F9: force (-6.6, -4.5, 2.2); at (2.099, 2.675, -2.621)
F10: force (-2.0, -0.1, 6.8); at (1.006, 1.601, -4.130)
C11: force (9.0, 2.0, -0.6); at (-0.653, 0.635, 1.331)
C12: force (-0.5, -1.2, 1.7); at (0.350, -0.392, 1.781)
C13: force (0.8, -0.1, -0.8); at (-0.074, -1.666, 2.162)
C14: force (0.2, -0.6, 0.9); at (0.845, -2.638, 2.538)
C15: force (-1.8, -2.2, 0.3); at (2.206, -2.346, 2.540)
C16: force (0.7, 0.6, 1.3); at (2.638, -1.078, 2.168)
C17: force (1.3, 2.5, -1.4); at (1.714, -0.109, 1.792)
H18: force (-0.2, -0.9, 0.0); at (-2.206, -0.651, -2.265)
H19: force (1.0, 0.6, 0.1); at (-3.790, 0.023, -2.942)
H20: force (0.9, -0.4, -1.3); at (-3.777, 1.856, -1.371)
H21: force (11.0, 0.0, -7.7); at (-1.552, -0.595, -0.183)
H22: force (-165.9, 172.8, -12.4); at (0.784, -0.294, -0.994)
H23: force (7.2, 24.2, -24.3); at (-0.506, 2.284, -2.042)
H24: force (-0.5, -1.0, -2.5); at (-1.543, 0.601, 1.960)
H25: force (-1.4, -1.9, 0.5); at (-0.233, 1.639, 1.398)
H26: force (0.1, -0.4, 0.2); at (-1.133, -1.895, 2.168)
H27: force (0.5, 1.1, -0.4); at (0.501, -3.619, 2.833)
H28: force (-0.2, 1.0, -0.3); at (2.922, -3.100, 2.835)
H29: force (0.4, 0.0, -0.4); at (3.692, -0.842, 2.173)
H30: force (-0.8, -1.8, 0.2); at (2.055, 0.877, 1.502)

Bond to hydrogen, length, relaxed length, force on H away from its neighbour:
C1–H18 1.079 1.079 0.5
C1–H19 1.078 1.078 -0.9
C2–H20 1.080 1.080 -0.9
C4–H21 1.095 1.095 -4.0
C5–H22 1.190 1.083 -239.8
C6–H23 1.080 1.080 15.6
C11–H24 1.090 1.090 -1.0
C11–H25 1.090 1.090 -2.3
C13–H26 1.083 1.083 0.0
C14–H27 1.081 1.081 -1.3
C15–H28 1.081 1.081 -0.9
C16–H29 1.080 1.080 0.4
C17–H30 1.083 1.083 -1.9

## CP(C)COC(=O)OCCC(=O)O

Energy above the relaxed shape: 957.7 kJ/mol

C1: force (-208.1, -149.9, 796.2); at (-0.003, 1.923, 1.003)
P2: force (-351.6, 653.8, 572.9); at (-1.625, 2.223, 0.620)
C3: force (199.1, -314.1, -683.6); at (-2.834, 1.142, 1.520)
C4: force (184.5, -41.9, -761.7); at (-1.753, 1.646, -0.838)
O5: force (78.1, -835.5, 59.4); at (-1.310, 0.432, -1.219)
C6: force (-307.6, 1601.0, -155.0); at (-0.010, 0.032, -1.446)
O7: force (77.9, 47.1, 43.4); at (0.769, 0.895, -1.822)
O8: force (-311.6, -1310.3, 144.6); at (0.198, -1.085, -1.458)
C9: force (-160.9, -820.5, 1148.4); at (1.409, -1.579, -1.656)
C10: force (595.2, 291.4, -169.7); at (2.207, -1.439, -0.321)
C11: force (-467.8, 239.9, -111.8); at (1.880, -2.083, 0.944)
O12: force (176.9, -287.3, 34.9); at (1.234, -1.351, 1.724)
O13: force (-232.2, -207.6, 614.6); at (1.864, -3.395, 0.735)
H14: force (332.5, 213.4, -247.6); at (0.679, 2.507, 0.614)
H15: force (5.7, -113.9, -321.4); at (0.024, 2.323, 2.263)
H16: force (167.7, -153.4, -19.7); at (0.018, 0.882, 1.135)
H17: force (-6.3, 119.7, 634.4); at (-2.829, 1.374, 2.444)
H18: force (-159.4, 43.9, 107.2); at (-2.237, 0.186, 1.274)
H19: force (112.1, 29.0, 5.5); at (-3.867, 1.092, 1.097)
H20: force (19.3, 282.2, -19.6); at (-1.159, 2.105, -1.593)
H21: force (-281.7, 23.5, -90.7); at (-2.712, 1.675, -1.176)
H22: force (-87.5, -68.8, 5.4); at (1.423, -2.614, -1.927)
H23: force (685.3, 743.6, -1064.9); at (1.770, -1.157, -2.316)
H24: force (-244.2, 65.7, -37.1); at (3.367, -1.781, -0.482)
H25: force (-59.9, -201.4, -57.2); at (2.370, -0.301, -0.083)
H26: force (244.8, 150.7, -427.1); at (1.278, -3.801, 1.763)

Bond to hydrogen, length, relaxed length, force on H away from its neighbour:
C1–H14 0.979 1.088 457.5
C1–H15 1.322 1.090 -340.6
C1–H16 1.050 1.090 153.0
C3–H17 0.953 1.089 644.4
C3–H18 1.154 1.089 -141.7
C3–H19 1.117 1.090 -107.0
C4–H20 1.065 1.088 146.3
C4–H21 1.017 1.089 296.4
C9–H22 1.070 1.085 64.0
C9–H23 0.863 1.087 1465.4
C10–H24 1.220 1.090 -245.7
C10–H25 1.174 1.086 -215.1
O13–H26 1.251 0.966 -514.5

## C=C(CO/C=C\C(=O)O)c1cccs1

Energy above the relaxed shape: 48.6 kJ/mol

C1: force (153.4, 98.2, 112.2); at (0.216, 2.486, -1.970)
C2: force (-42.2, -84.4, -65.3); at (0.431, 1.360, -1.285)
C3: force (61.2, 167.6, -82.4); at (-0.393, 0.125, -1.623)
O4: force (-93.4, -54.1, -13.9); at (-1.036, -0.316, -0.468)
C5: force (-11.8, -28.9, -80.2); at (-2.028, -1.181, -0.724)
C6: force (-234.6, -137.1, -46.7); at (-2.538, -1.968, 0.223)
C7: force (296.1, 178.7, -37.2); at (-2.129, -2.048, 1.612)
O8: force (-193.7, -109.1, -28.1); at (-1.103, -1.496, 2.054)
O9: force (-11.1, -44.7, 138.4); at (-2.915, -2.815, 2.333)
C10: force (48.9, 36.0, 82.3); at (1.502, 1.156, -0.324)
C11: force (225.7, 180.7, -50.9); at (1.521, 0.298, 0.767)
C12: force (-201.2, -113.0, -54.2); at (2.749, 0.484, 1.555)
C13: force (164.7, 96.3, 40.5); at (3.545, 1.417, 1.020)
S14: force (-112.1, -75.4, -27.2); at (2.948, 2.188, -0.366)
H15: force (-35.0, -56.1, -13.8); at (0.834, 3.378, -1.758)
H16: force (-95.6, -15.8, -78.1); at (-0.515, 2.618, -2.708)
H17: force (-17.1, -4.2, 32.2); at (-1.090, 0.392, -2.429)
H18: force (40.0, -59.7, 1.1); at (0.256, -0.630, -2.026)
H19: force (65.2, 40.6, 137.1); at (-2.424, -1.276, -1.787)
H20: force (138.3, 95.7, 29.9); at (-3.435, -2.614, -0.056)
H21: force (-39.1, -10.7, -41.3); at (-2.496, -2.814, 3.219)
H22: force (-87.9, -86.2, 41.6); at (0.721, -0.333, 0.998)
H23: force (17.8, 11.3, 3.4); at (2.946, -0.107, 2.435)
H24: force (-36.5, -25.7, 0.6); at (4.519, 1.756, 1.377)

Bond to hydrogen, length, relaxed length, force on H away from its neighbour:
C1–H15 1.106 1.081 -67.5
C1–H16 1.047 1.081 119.8
C3–H17 1.099 1.092 -13.8
C3–H18 1.074 1.092 65.7
C5–H19 1.138 1.087 -154.1
C6–H20 1.140 1.077 -170.4
O9–H21 0.980 0.965 -54.1
C11–H22 1.045 1.080 128.6
C12–H23 1.078 1.079 -0.2
C13–H24 1.091 1.076 -40.4